Conformers, calculated (isolated molecules, atoms numbered as in the SMILES, hydrogens last, ±0.1 kcal/mol):

**CC[C@]1([N+](=O)[O-])CCC[C@@H]2CCC[C@@H]21**

{"conformer": "1", "shape": "C1-C2-C3-N4 -61°; C2-C3-N4-O5 -66°; C2 on C3 equatorial; N4 on C3 axial; C11 on C10 equatorial; C13 on C14 axial", "energy_above_the_lowest_kcal_per_mol": 0.00}
{"conformer": "2", "shape": "C1-C2-C3-N4 57°; C2-C3-N4-O5 -106°; C2 on C3 equatorial; N4 on C3 axial; C11 on C10 equatorial; C13 on C14 axial", "energy_above_the_lowest_kcal_per_mol": 0.75}
{"conformer": "3", "shape": "C1-C2-C3-N4 161°; C2-C3-N4-O5 -87°; C2 on C3 equatorial; N4 on C3 axial; C11 on C10 equatorial; C13 on C14 axial", "energy_above_the_lowest_kcal_per_mol": 3.11}
{"conformer": "4", "shape": "C1-C2-C3-N4 -58°; C2-C3-N4-O5 -68°", "energy_above_the_lowest_kcal_per_mol": 3.65}
{"conformer": "5", "shape": "C1-C2-C3-N4 59°; C2-C3-N4-O5 -104°", "energy_above_the_lowest_kcal_per_mol": 4.23}

**O=C(/C=C(/O)OC(F)(F)F)CCc1ccccc1**

{"conformer": "1", "shape": "O1-C2-C3-C4 173°; C3-C4-O5-H20 10°; C3-C4-O6-C7 -144°; C4-O6-C7-F8 162°; O1-C2-C11-C12 -61°", "energy_above_the_lowest_kcal_per_mol": 0.00}
{"conformer": "2", "shape": "O1-C2-C3-C4 9°; C3-C4-O5-H20 -175°; C3-C4-O6-C7 -103°; C4-O6-C7-F8 -75°; O1-C2-C11-C12 -18°", "energy_above_the_lowest_kcal_per_mol": 0.40}
{"conformer": "3", "shape": "O1-C2-C3-C4 -6°; C3-C4-O5-H20 175°; C3-C4-O6-C7 102°; C4-O6-C7-F8 -44°; O1-C2-C11-C12 -71°", "energy_above_the_lowest_kcal_per_mol": 0.43}
{"conformer": "4", "shape": "O1-C2-C3-C4 -7°; C3-C4-O5-H20 177°; C3-C4-O6-C7 101°; C4-O6-C7-F8 -168°; O1-C2-C11-C12 3°", "energy_above_the_lowest_kcal_per_mol": 0.54}
{"conformer": "5", "shape": "O1-C2-C3-C4 -180°; C3-C4-O5-H20 0°; C3-C4-O6-C7 -179°; C4-O6-C7-F8 180°; O1-C2-C11-C12 0°", "energy_above_the_lowest_kcal_per_mol": 0.62}

**O=C(/C=C(\O)OC(F)(F)F)CCc1ccccc1**

{"conformer": "1", "shape": "O1-C2-C3-C4 0°; C3-C4-O5-H20 0°; C3-C4-O6-C7 4°; C4-O6-C7-F8 -62°; O1-C2-C11-C12 -44°; hydrogen bond O5-H···O1 1.52 Å", "energy_above_the_lowest_kcal_per_mol": 0.00}
{"conformer": "2", "shape": "O1-C2-C3-C4 0°; C3-C4-O5-H20 0°; C3-C4-O6-C7 -178°; C4-O6-C7-F8 -62°; O1-C2-C11-C12 1°; hydrogen bond O5-H···O1 1.52 Å", "energy_above_the_lowest_kcal_per_mol": 0.30}
{"conformer": "3", "shape": "O1-C2-C3-C4 0°; C3-C4-O5-H20 0°; C3-C4-O6-C7 -1°; C4-O6-C7-F8 -61°; O1-C2-C11-C12 1°; hydrogen bond O5-H···O1 1.56 Å", "energy_above_the_lowest_kcal_per_mol": 0.50}
{"conformer": "4", "shape": "O1-C2-C3-C4 1°; C3-C4-O5-H20 0°; C3-C4-O6-C7 180°; C4-O6-C7-F8 180°; O1-C2-C11-C12 -113°; hydrogen bond O5-H···O1 1.46 Å", "energy_above_the_lowest_kcal_per_mol": 0.73}

**CP(C)[C@]1(Cl)CCCC[C@H]2CCCC[C@H]2C1**

{"conformer": "1", "shape": "C1-P2-C4-Cl5 -49°; C9 on C10 equatorial; C16 on C15 axial", "energy_above_the_lowest_kcal_per_mol": 0.00}
{"conformer": "2", "shape": "C1-P2-C4-Cl5 62°; C9 on C10 equatorial; C16 on C15 axial", "energy_above_the_lowest_kcal_per_mol": 3.09}
{"conformer": "3", "shape": "C1-P2-C4-Cl5 179°; C9 on C10 equatorial; C16 on C15 axial", "energy_above_the_lowest_kcal_per_mol": 4.22}
{"conformer": "4", "shape": "C1-P2-C4-Cl5 44°; C9 on C10 equatorial; C16 on C15 axial", "energy_above_the_lowest_kcal_per_mol": 4.73}
{"conformer": "5", "shape": "C1-P2-C4-Cl5 47°; C9 on C10 axial; C16 on C15 equatorial", "energy_above_the_lowest_kcal_per_mol": 5.60}

**CP(C)[C@]1(Cl)CCCC[C@H]2CCCC[C@@H]2C1**

{"conformer": "1", "shape": "C1-P2-C4-Cl5 -45°; C9 on C10 equatorial; C16 on C15 equatorial", "energy_above_the_lowest_kcal_per_mol": 0.00}
{"conformer": "2", "shape": "C1-P2-C4-Cl5 -50°; C9 on C10 equatorial; C16 on C15 equatorial", "energy_above_the_lowest_kcal_per_mol": 0.82}
{"conformer": "3", "shape": "C1-P2-C4-Cl5 -51°", "energy_above_the_lowest_kcal_per_mol": 2.15}
{"conformer": "4", "shape": "C1-P2-C4-Cl5 -69°; C9 on C10 equatorial; C16 on C15 equatorial", "energy_above_the_lowest_kcal_per_mol": 2.30}
{"conformer": "5", "shape": "C1-P2-C4-Cl5 49°", "energy_above_the_lowest_kcal_per_mol": 3.27}

**CP(C)[C@]1(Cl)CCCC[C@@H]2CCCC[C@H]2C1**

{"conformer": "1", "shape": "C1-P2-C4-Cl5 52°; C9 on C10 equatorial; C16 on C15 equatorial", "energy_above_the_lowest_kcal_per_mol": 0.00}
{"conformer": "2", "shape": "C1-P2-C4-Cl5 169°; C9 on C10 equatorial; C16 on C15 equatorial", "energy_above_the_lowest_kcal_per_mol": 2.78}
{"conformer": "3", "shape": "C1-P2-C4-Cl5 -72°; C9 on C10 equatorial; C16 on C15 equatorial", "energy_above_the_lowest_kcal_per_mol": 3.10}
{"conformer": "4", "shape": "C1-P2-C4-Cl5 -48°; C9 on C10 equatorial; C16 on C15 equatorial", "energy_above_the_lowest_kcal_per_mol": 5.15}
{"conformer": "5", "shape": "C1-P2-C4-Cl5 -168°; C9 on C10 equatorial; C16 on C15 equatorial", "energy_above_the_lowest_kcal_per_mol": 6.64}